Conformers (calculated, gas phase, atoms numbered as in the SMILES, hydrogens last, ±0.4 kJ/mol)

COC(=O)[C@]1(Cl)CS[C@H]2OC[C@H](Cl)C[C@]23[C@@H]1CCO[C@H]3C:

conformer: shape | energy above the lowest (kJ/mol)
1: C1-O2-C3-O4 0°; O2-C3-C5-Cl6 -61° | 0.00
2: C1-O2-C3-O4 1°; O2-C3-C5-Cl6 105° | 8.11
3: C1-O2-C3-O4 1°; O2-C3-C5-Cl6 100° | 8.13

COC(=O)[C@]1(Cl)CS[C@H]2OC[C@H](Cl)C[C@@]23[C@@H](C)OCC[C@H]31:

1: C1-O2-C3-O4 0°; O2-C3-C5-Cl6 -6° | 0.00
2: C1-O2-C3-O4 0°; O2-C3-C5-Cl6 8° | 0.10
3: C1-O2-C3-O4 -1°; O2-C3-C5-Cl6 169° | 2.07
4: C1-O2-C3-O4 -1°; O2-C3-C5-Cl6 -122° | 5.19

COC(=O)[C@]1(Cl)CS[C@H]2OC[C@H](Cl)C[C@@]23[C@@H]1CCO[C@H]3C:

1: C1-O2-C3-O4 0°; O2-C3-C5-Cl6 -56° | 0.00
2: C1-O2-C3-O4 0°; O2-C3-C5-Cl6 -56° | 1.92
3: C1-O2-C3-O4 -2°; O2-C3-C5-Cl6 -56° | 3.76
4: C1-O2-C3-O4 -1°; O2-C3-C5-Cl6 130° | 5.04
5: C1-O2-C3-O4 -2°; O2-C3-C5-Cl6 140° | 8.41

CC[C@H]1CCC[C@H](O)S1:

1: C1-C2-C3-C4 174°; C6-C7-O8-H23 -171°; C2 on C3 equatorial; O8 on C7 axial | 0.00
2: C1-C2-C3-C4 170°; C6-C7-O8-H23 179°; C2 on C3 axial; O8 on C7 equatorial | 14.94
3: C1-C2-C3-C4 60°; C6-C7-O8-H23 178°; C2 on C3 axial; O8 on C7 equatorial | 16.41
4: C1-C2-C3-C4 -59°; C6-C7-O8-H23 54°; C2 on C3 equatorial; O8 on C7 axial | 17.14
5: C1-C2-C3-C4 59°; C6-C7-O8-H23 62°; C2 on C3 axial; O8 on C7 equatorial | 27.00